Conformers, calculated (isolated molecules, atoms numbered as in the SMILES, hydrogens last, ±0.4 kJ/mol):

O=CN1C[C@H]1[SiH3]

conformer: shape | relative energy (kJ/mol)
1: O1-C2-N3-C4 -114° | 0.00
2: O1-C2-N3-C4 111° | 1.95

O=[N+]([O-])[C@H]1C[N@@]1CF

1: O1-N2-C4-C5 -140°; C5-N6-C7-F8 26° | 0.00
2: O1-N2-C4-C5 142°; C5-N6-C7-F8 -116° | 0.37
3: O1-N2-C4-C5 -20°; C5-N6-C7-F8 157° | 1.33

O=[N+]([O-])[C@H]1CN1c1ccc(F)cc1

1: O1-N2-C4-C5 155°; C5-N6-C7-C8 -131° | 0.00
2: O1-N2-C4-C5 -18°; C5-N6-C7-C8 -47° | 5.28

O=[N+]([O-])[C@H]1CN1c1ccncc1

1: O1-N2-C4-C5 -28°; C5-N6-C7-C8 53° | 0.00
2: O1-N2-C4-C5 -22°; C5-N6-C7-C8 136° | 4.81

O=[N+]([O-])N1CC1

1: O1-N2-N4-C5 58° | 0.00
2: O1-N2-N4-C5 -148° | 7.85

O=[N+]([O-])N1C[C@H]1C1CCC1

1: O1-N2-N4-C5 132°; C5-C6-C7-C8 32° | 0.00
2: O1-N2-N4-C5 -55°; C5-C6-C7-C8 -97° | 3.41
3: O1-N2-N4-C5 130°; C5-C6-C7-C8 158° | 5.17